## Conformers of CCO[C@]1(NC(=O)O)[C@@H](C)[C@H]1C(F)(F)F, calculated (gas phase, atoms numbered as in the SMILES, hydrogens last, from a machine-learned potential, ±0.4 kJ/mol)

{"conformer": "1", "shape": "C1-C2-O3-C4 172°; C2-O3-C4-N5 70°; O3-C4-N5-C6 -89°; C4-N5-C6-O7 -5°; N5-C6-O8-H22 179°", "delta_e_kj_per_mol": 0.00}
{"conformer": "2", "shape": "C1-C2-O3-C4 -177°; C2-O3-C4-N5 -65°; O3-C4-N5-C6 -74°; C4-N5-C6-O7 -9°; N5-C6-O8-H22 179°", "delta_e_kj_per_mol": 2.46}
{"conformer": "3", "shape": "C1-C2-O3-C4 -171°; C2-O3-C4-N5 -68°; O3-C4-N5-C6 88°; C4-N5-C6-O7 3°; N5-C6-O8-H22 -179°", "delta_e_kj_per_mol": 3.32}
{"conformer": "4", "shape": "C1-C2-O3-C4 173°; C2-O3-C4-N5 64°; O3-C4-N5-C6 74°; C4-N5-C6-O7 4°; N5-C6-O8-H22 -179°", "delta_e_kj_per_mol": 10.16}